**Tautomeric equilibria, computed (isolated molecules, 298.15 K, ±1 to 2 kJ/mol)**

tautomer A: tautomer B | ΔH (A to B) (kJ/mol) | ΔG (A to B) (kJ/mol) | B at equilibrium (%)
O=C(Cl)CCO: OCC=C(O)Cl | 87.2 | 83.3 | <1
O=C(Cl)COC(F)(F)F: OC(Cl)=COC(F)(F)F | 75.6 | 75.1 | <1
O=C(Cl)CS: OC(Cl)=CS | 59.8 | 62.4 | <1
O=C(Cl)CS: OC(Cl)C=S | 71.6 | 74.6 | <1
O=C(Cl)Cc1ccc([N+](=O)[O-])cc1: O=[N+]([O-])c1ccc(C=C(O)Cl)cc1 | 59.4 | 59.6 | <1